**Isomers of C2H3NO2, computed (isolated molecules, 298.15 K, from a machine-learned potential, ±0.2 kcal/mol)**

isomer	ΔH relative to the lowest isomer listed (kcal/mol)
N#CCOO	0.0
COC#[N+][O-]	15.8